Conformers (calculated, isolated molecules, atoms numbered as in the SMILES, hydrogens last, from a machine-learned potential, ±0.1 kcal/mol):

C[C@@H](c1[nH]nnc1N(C)O)[C@@]12CCCC[C@H]1CNCC2:

{"conformer": "1", "shape": "C1-C2-C3-N4 96°; N6-C7-N8-C9 8°; C7-N8-O10-H29 136°; C1-C2-C11-C12 62°; hydrogen bond N4-H···N18 1.86 Å", "relative_energy_kcal_per_mol": 0.00}
{"conformer": "2", "shape": "C1-C2-C3-N4 41°; N6-C7-N8-C9 -70°; C7-N8-O10-H29 -49°; C1-C2-C11-C12 45°; C2 on C11 axial; C20 on C11 equatorial; C17 on C16 equatorial; C2 on C11 axial; C12 on C11 equatorial; C15 on C16 equatorial", "relative_energy_kcal_per_mol": 1.76}
{"conformer": "3", "shape": "C1-C2-C3-N4 47°; N6-C7-N8-C9 -8°; C7-N8-O10-H29 -134°; C1-C2-C11-C12 -84°; C2 on C11 axial; C20 on C11 equatorial; C17 on C16 equatorial; C2 on C11 axial; C12 on C11 equatorial; C15 on C16 equatorial", "relative_energy_kcal_per_mol": 1.95}
{"conformer": "4", "shape": "C1-C2-C3-N4 -130°; N6-C7-N8-C9 -51°; C7-N8-O10-H29 -55°; C1-C2-C11-C12 -77°; C2 on C11 axial; C20 on C11 equatorial; C17 on C16 equatorial; C2 on C11 axial; C12 on C11 equatorial; C15 on C16 equatorial", "relative_energy_kcal_per_mol": 2.91}

Cc1cc(/C=N/O[C@@H](C)C/C=N\O)no1:

{"conformer": "1", "shape": "C3-C4-C5-N6 1°; C5-N6-O7-C8 -177°; N6-O7-C8-C9 71°; O7-C8-C10-C11 64°; C8-C10-C11-N12 83°", "relative_energy_kcal_per_mol": 0.00}
{"conformer": "2", "shape": "C3-C4-C5-N6 -1°; C5-N6-O7-C8 177°; N6-O7-C8-C9 166°; O7-C8-C10-C11 171°; C8-C10-C11-N12 101°", "relative_energy_kcal_per_mol": 0.13}
{"conformer": "3", "shape": "C3-C4-C5-N6 0°; C5-N6-O7-C8 175°; N6-O7-C8-C9 167°; O7-C8-C10-C11 73°; C8-C10-C11-N12 80°", "relative_energy_kcal_per_mol": 0.26}
{"conformer": "4", "shape": "C3-C4-C5-N6 0°; C5-N6-O7-C8 177°; N6-O7-C8-C9 167°; O7-C8-C10-C11 179°; C8-C10-C11-N12 -80°", "relative_energy_kcal_per_mol": 0.30}
{"conformer": "5", "shape": "C3-C4-C5-N6 -2°; C5-N6-O7-C8 -178°; N6-O7-C8-C9 70°; O7-C8-C10-C11 -61°; C8-C10-C11-N12 -102°", "relative_energy_kcal_per_mol": 0.30}

Cc1cc(/C=N\O[C@@H](C)C/C=N\O)no1:

{"conformer": "1", "shape": "C3-C4-C5-N6 -2°; C5-N6-O7-C8 178°; N6-O7-C8-C9 166°; O7-C8-C10-C11 -58°; C8-C10-C11-N12 -100°", "relative_energy_kcal_per_mol": 0.00}
{"conformer": "2", "shape": "C3-C4-C5-N6 -3°; C5-N6-O7-C8 178°; N6-O7-C8-C9 71°; O7-C8-C10-C11 60°; C8-C10-C11-N12 -168°", "relative_energy_kcal_per_mol": 0.04}
{"conformer": "3", "shape": "C3-C4-C5-N6 -3°; C5-N6-O7-C8 177°; N6-O7-C8-C9 70°; O7-C8-C10-C11 59°; C8-C10-C11-N12 -140°", "relative_energy_kcal_per_mol": 0.20}
{"conformer": "4", "shape": "C3-C4-C5-N6 4°; C5-N6-O7-C8 179°; N6-O7-C8-C9 74°; O7-C8-C10-C11 62°; C8-C10-C11-N12 83°", "relative_energy_kcal_per_mol": 0.64}
{"conformer": "5", "shape": "C3-C4-C5-N6 -1°; C5-N6-O7-C8 178°; N6-O7-C8-C9 165°; O7-C8-C10-C11 180°; C8-C10-C11-N12 -78°", "relative_energy_kcal_per_mol": 0.99}

Cc1ccc([C@@H](CO)Cc2cccs2)cc1:

{"conformer": "1", "shape": "C4-C5-C6-C7 124°; C5-C6-C7-O8 -58°; C6-C7-O8-H25 54°; C5-C6-C9-C10 61°; C6-C9-C10-C11 -91°", "relative_energy_kcal_per_mol": 0.00}
{"conformer": "2", "shape": "C4-C5-C6-C7 87°; C5-C6-C7-O8 64°; C6-C7-O8-H25 -62°; C5-C6-C9-C10 171°; C6-C9-C10-C11 102°", "relative_energy_kcal_per_mol": 0.03}
{"conformer": "3", "shape": "C4-C5-C6-C7 -59°; C5-C6-C7-O8 -175°; C6-C7-O8-H25 178°; C5-C6-C9-C10 59°; C6-C9-C10-C11 -104°", "relative_energy_kcal_per_mol": 0.87}
{"conformer": "4", "shape": "C4-C5-C6-C7 -40°; C5-C6-C7-O8 -59°; C6-C7-O8-H25 57°; C5-C6-C9-C10 -58°; C6-C9-C10-C11 87°", "relative_energy_kcal_per_mol": 0.94}
{"conformer": "5", "shape": "C4-C5-C6-C7 123°; C5-C6-C7-O8 -175°; C6-C7-O8-H25 179°; C5-C6-C9-C10 63°; C6-C9-C10-C11 -85°", "relative_energy_kcal_per_mol": 0.95}

C=C[C@@H]1C[C@@H]2NCCCNC[C@@H]2N1:

{"conformer": "1", "shape": "C1-C2-C3-C4 -119°", "relative_energy_kcal_per_mol": 0.00}
{"conformer": "2", "shape": "C1-C2-C3-C4 111°", "relative_energy_kcal_per_mol": 0.67}
{"conformer": "3", "shape": "C1-C2-C3-C4 -119°", "relative_energy_kcal_per_mol": 2.07}
{"conformer": "4", "shape": "C1-C2-C3-C4 -17°", "relative_energy_kcal_per_mol": 2.22}